Calculated positions (bohr), a relaxed molecule. Atoms in the order of the SMILES, hydrogens last

# C=CCCSC(=O)CC(F)(F)F

Double bonds: C1=C2, C6=O7

Angles: C1–C2–C3 124°, C2–C3–C4 113°, C3–C4–S5 113°, C4–S5–C6 100°, S5–C6–O7 125°, S5–C6–C8 113°, O7–C6–C8 122°, C6–C8–C9 112°, C8–C9–F10 112°, C8–C9–F11 110°, C8–C9–F12 112°, F10–C9–F11 107°, F10–C9–F12 108°, F11–C9–F12 108°

21
C=CCCSC(=O)CC(F)(F)F
C -2.598 -2.416 2.564
C -3.573 -0.414 1.392
C -4.439 -0.437 -1.299
C -2.818 1.229 -3.017
S 0.391 0.110 -3.292
C 1.830 1.852 -0.844
O 0.793 3.471 0.379
C 4.580 1.147 -0.423
C 4.895 -0.759 1.681
F 3.791 -2.960 1.133
F 7.352 -1.223 2.067
F 3.927 0.057 3.856
H -2.410 -4.215 1.606
H -1.949 -2.306 4.496
H -3.696 1.377 2.379
H -4.433 -2.372 -2.014
H -6.378 0.262 -1.423
H -3.567 1.256 -4.933
H -2.710 3.160 -2.315
H 5.603 2.845 0.118
H 5.415 0.335 -2.118